## Conformers (calculated, isolated molecules, atoms numbered as in the SMILES, hydrogens last, machine-learned potential, ±0.1 kcal/mol)

### OCC[P@H]c1ccc(F)cc1

| conformer | shape | energy above the lowest (kcal/mol) |
| --- | --- | --- |
| 1 | H12-O1-C2-C3 65°; O1-C2-C3-P4 56°; C2-C3-P4-C5 46°; C3-P4-C5-C6 99° | 0.00 |
| 2 | H12-O1-C2-C3 -71°; O1-C2-C3-P4 62°; C2-C3-P4-C5 43°; C3-P4-C5-C6 -103° | 0.37 |
| 3 | H12-O1-C2-C3 66°; O1-C2-C3-P4 -81°; C2-C3-P4-C5 46°; C3-P4-C5-C6 89° | 0.45 |
| 4 | H12-O1-C2-C3 69°; O1-C2-C3-P4 178°; C2-C3-P4-C5 57°; C3-P4-C5-C6 -95° | 0.52 |
| 5 | H12-O1-C2-C3 -56°; O1-C2-C3-P4 65°; C2-C3-P4-C5 -179°; C3-P4-C5-C6 -74° | 0.73 |

### C=CO[C@H](/C=C/CCO)CC(=O)O

| conformer | shape | energy above the lowest (kcal/mol) |
| --- | --- | --- |
| 1 | C1-C2-O3-C4 5°; C2-O3-C4-C5 -77°; O3-C4-C5-C6 -9°; C5-C6-C7-C8 -97°; C6-C7-C8-O9 -55° | 0.00 |
| 2 | C1-C2-O3-C4 1°; C2-O3-C4-C5 -79°; O3-C4-C5-C6 129°; C5-C6-C7-C8 -110°; C6-C7-C8-O9 64° | 0.36 |
| 3 | C1-C2-O3-C4 2°; C2-O3-C4-C5 -78°; O3-C4-C5-C6 131°; C5-C6-C7-C8 -123°; C6-C7-C8-O9 -62° | 0.89 |
| 4 | C1-C2-O3-C4 1°; C2-O3-C4-C5 -79°; O3-C4-C5-C6 130°; C5-C6-C7-C8 -116°; C6-C7-C8-O9 -179° | 1.12 |
| 5 | C1-C2-O3-C4 8°; C2-O3-C4-C5 -82°; O3-C4-C5-C6 -10°; C5-C6-C7-C8 -7°; C6-C7-C8-O9 69° | 1.58 |

### C=CO[C@H](/C=C\CCO)CC(=O)O

| conformer | shape | energy above the lowest (kcal/mol) |
| --- | --- | --- |
| 1 | C1-C2-O3-C4 4°; C2-O3-C4-C5 -73°; O3-C4-C5-C6 -42°; C5-C6-C7-C8 117°; C6-C7-C8-O9 -70° | 0.00 |
| 2 | C1-C2-O3-C4 -151°; C2-O3-C4-C5 -161°; O3-C4-C5-C6 112°; C5-C6-C7-C8 -86°; C6-C7-C8-O9 67° | 0.45 |
| 3 | C1-C2-O3-C4 0°; C2-O3-C4-C5 -158°; O3-C4-C5-C6 -47°; C5-C6-C7-C8 108°; C6-C7-C8-O9 -63° | 0.87 |
| 4 | C1-C2-O3-C4 -170°; C2-O3-C4-C5 -146°; O3-C4-C5-C6 153°; C5-C6-C7-C8 114°; C6-C7-C8-O9 -61° | 1.29 |
| 5 | C1-C2-O3-C4 6°; C2-O3-C4-C5 -76°; O3-C4-C5-C6 -39°; C5-C6-C7-C8 108°; C6-C7-C8-O9 175° | 1.81 |

### N#C[C@H]1C[C@H](N)[C@H](O)[C@@H](S(N)(=O)=O)N1

| conformer | shape | energy above the lowest (kcal/mol) |
| --- | --- | --- |
| 1 | C4-C5-N6-H19 -175°; C5-C7-O8-H22 -170°; C7-C9-S10-N11 -171°; C9-S10-N11-H24 71°; C2 on C3 equatorial; N6 on C5 axial; O8 on C7 equatorial; S10 on C9 equatorial; hydrogen bond O8-H···O13 2.01 Å | 0.00 |
| 2 | C4-C5-N6-H19 69°; C5-C7-O8-H22 -168°; C7-C9-S10-N11 63°; C9-S10-N11-H24 57°; C2 on C3 equatorial; N6 on C5 axial; O8 on C7 equatorial; S10 on C9 equatorial; hydrogen bond O8-H···O12 1.96 Å | 0.25 |
| 3 | C4-C5-N6-H19 68°; C5-C7-O8-H22 -173°; C7-C9-S10-N11 81°; C9-S10-N11-H24 -126°; C2 on C3 equatorial; N6 on C5 axial; O8 on C7 equatorial; S10 on C9 equatorial; hydrogen bond O8-H···O13 1.92 Å | 2.38 |
| 4 | C4-C5-N6-H19 68°; C5-C7-O8-H22 -168°; C7-C9-S10-N11 177°; C9-S10-N11-H24 109°; C2 on C3 equatorial; N6 on C5 axial; O8 on C7 equatorial; S10 on C9 equatorial; hydrogen bond O8-H···O13 2.05 Å | 2.45 |
| 5 | C4-C5-N6-H19 164°; C5-C7-O8-H22 37°; C7-C9-S10-N11 158°; C9-S10-N11-H24 127°; C2 on C3 axial; N6 on C5 equatorial; O8 on C7 axial; S10 on C9 axial; hydrogen bond O8-H···N6 2.13 Å | 3.60 |

### CC(C)CNC(=O)CCl

| conformer | shape | energy above the lowest (kcal/mol) |
| --- | --- | --- |
| 1 | C1-C2-C4-N5 -62°; C2-C4-N5-C6 -83°; C4-N5-C6-O7 -3°; N5-C6-C8-Cl9 -6° | 0.00 |
| 2 | C1-C2-C4-N5 176°; C2-C4-N5-C6 103°; C4-N5-C6-O7 2°; N5-C6-C8-Cl9 4° | 0.15 |
| 3 | C1-C2-C4-N5 -62°; C2-C4-N5-C6 102°; C4-N5-C6-O7 1°; N5-C6-C8-Cl9 -2° | 0.17 |
| 4 | C1-C2-C4-N5 -63°; C2-C4-N5-C6 -102°; C4-N5-C6-O7 -1°; N5-C6-C8-Cl9 -2° | 0.26 |
| 5 | C1-C2-C4-N5 63°; C2-C4-N5-C6 -175°; C4-N5-C6-O7 0°; N5-C6-C8-Cl9 -3° | 1.12 |

### CSc1n[nH]c([C@H](N)C=O)n1

| conformer | shape | energy above the lowest (kcal/mol) |
| --- | --- | --- |
| 1 | C1-S2-C3-N4 1°; N5-C6-C7-N8 9°; C6-C7-N8-H17 -135°; C6-C7-C9-O10 132°; hydrogen bond N8-H···O10 2.16 Å | 0.00 |
| 2 | C1-S2-C3-N4 -177°; N5-C6-C7-N8 9°; C6-C7-N8-H17 106°; C6-C7-C9-O10 132°; hydrogen bond N8-H···O10 2.17 Å | 0.82 |
| 3 | C1-S2-C3-N4 -1°; N5-C6-C7-N8 148°; C6-C7-N8-H17 -52°; C6-C7-C9-O10 -22°; hydrogen bond N5-H···O10 2.15 Å | 1.60 |